Calculated positions (Å) and forces (eV/Å, ±0.009), distorted molecules. Atoms in the order of the SMILES, hydrogens last

**O=C1NC(=O)[C@@H](C(F)(F)F)N1**

Energy above the relaxed shape: 5.34 eV

atom x y z Fx Fy Fz
O1 0.88 -0.87 -2.52 16.58 -7.13 -29.92
C2 0.43 -0.67 -1.67 -18.09 7.87 30.49
N3 -0.32 -1.57 -0.81 1.47 -3.49 1.37
C4 -0.63 -1.12 0.49 -1.08 0.27 -2.93
O5 -1.10 -1.76 1.40 0.82 0.95 -0.29
C6 -0.58 0.55 0.21 4.99 -5.53 -0.44
C7 0.34 0.98 1.26 5.11 4.24 -3.38
F8 1.74 0.37 1.28 -4.18 1.67 -0.63
F9 -0.07 0.98 2.39 -1.72 -0.81 5.09
F10 0.55 2.50 0.99 0.27 -3.30 0.10
N11 0.04 0.55 -1.06 0.60 1.24 -0.95
H12 0.00 -2.58 -0.98 -1.06 1.86 0.77
H13 -1.52 0.85 0.24 -3.80 1.87 0.59
H14 0.38 1.40 -1.47 0.09 0.31 0.13

**CC/C=C/CC(C)=O**

Energy above the relaxed shape: 0.74 eV

atom x y z Fx Fy Fz
C1 1.29 -2.27 1.46 -0.50 1.58 -2.69
C2 1.44 -0.71 1.70 1.87 -2.49 -2.72
C3 1.04 0.08 0.46 3.68 -2.74 0.38
C4 0.10 0.94 0.42 -3.49 2.76 2.88
C5 -0.26 1.78 -0.70 -1.38 0.35 -1.32
C6 -1.72 1.44 -1.18 1.85 0.01 -0.17
C7 -1.81 0.20 -2.07 -0.56 2.51 0.41
O8 -2.64 2.13 -0.82 -0.43 -0.15 -0.08
H9 1.59 -2.90 2.25 0.29 -0.43 0.88
H10 0.25 -2.45 1.16 -0.05 -0.24 0.43
H11 1.85 -2.53 0.52 -0.12 0.10 0.97
H12 0.87 -0.49 2.51 -1.59 1.05 2.22
H13 2.51 -0.64 1.96 -0.33 0.72 -0.18
H14 1.63 -0.02 -0.46 -0.05 -0.40 0.47
H15 -0.47 1.16 1.38 0.59 -0.40 -1.23
H16 0.44 1.59 -1.50 0.20 -0.09 -0.58
H17 -0.23 2.85 -0.49 -0.07 -0.03 0.27
H18 -1.31 -0.56 -1.56 1.23 -1.49 0.55
H19 -1.38 0.44 -3.04 -0.11 -0.28 0.10
H20 -2.84 -0.05 -2.09 -1.04 -0.36 -0.59

**CC#C[C@@H]1CC[C@H]1C1CC1**

Energy above the relaxed shape: 0.14 eV

atom x y z Fx Fy Fz
C1 -3.06 2.31 1.45 0.00 0.00 0.01
C2 -2.03 1.73 0.59 -0.03 0.02 0.04
C3 -1.17 1.25 -0.11 -0.03 -0.06 0.00
C4 -0.16 0.63 -0.96 -2.49 -2.25 0.72
C5 -0.59 -0.10 -2.26 -0.03 -0.07 0.03
C6 0.52 -1.13 -1.98 -0.01 0.03 0.02
C7 0.49 -0.70 -0.50 -0.08 -0.05 0.00
C8 1.76 -0.65 0.29 0.00 0.03 -0.03
C9 2.16 -1.83 1.12 0.01 -0.03 0.01
C10 1.69 -0.56 1.79 -0.02 0.02 0.04
H11 -3.43 1.58 2.16 0.00 -0.01 -0.01
H12 -2.66 3.16 2.01 0.00 0.01 0.00
H13 -3.89 2.67 0.85 -0.01 0.00 0.00
H14 0.57 1.29 -1.17 2.63 2.38 -0.77
H15 -0.56 0.47 -3.18 0.00 0.02 -0.01
H16 -1.58 -0.53 -2.13 0.00 0.00 -0.02
H17 1.46 -0.84 -2.45 0.01 0.00 -0.01
H18 0.32 -2.17 -2.21 0.00 -0.01 -0.01
H19 -0.26 -1.28 0.04 0.01 -0.02 0.00
H20 2.57 -0.10 -0.19 0.01 0.00 0.00
H21 1.49 -2.68 1.13 0.00 0.01 0.00
H22 3.20 -2.08 1.19 0.00 0.00 0.00
H23 0.70 -0.56 2.23 0.02 0.00 -0.01
H24 2.42 0.04 2.30 -0.01 0.00 0.00